Computed conformers (isolated molecules, atoms numbered as in the SMILES, hydrogens last, from a machine-learned potential, ±0.004 eV)

**NC(=O)[C@]12CCCC[C@H]1[C@H]1C[C@@H](C#Cc3ccccc3)C[C@]1(S)C2**

| conformer | shape | ΔE (eV) |
| --- | --- | --- |
| 1 | H25-N1-C2-O3 171°; N1-C2-C4-C5 -56°; C21-C22-S23-H47 36° | 0.000 |
| 2 | H25-N1-C2-O3 173°; N1-C2-C4-C5 -62°; C21-C22-S23-H47 34° | 0.001 |
| 3 | H25-N1-C2-O3 8°; N1-C2-C4-C5 -53°; C21-C22-S23-H47 -52° | 0.047 |
| 4 | H25-N1-C2-O3 171°; N1-C2-C4-C5 -55°; C21-C22-S23-H47 -53° | 0.052 |

**NC(=O)[C@]12CCCC[C@H]1[C@@H]1C[C@@H](C#Cc3ccccc3)C[C@@]1(S)C2**

| conformer | shape | ΔE (eV) |
| --- | --- | --- |
| 1 | H25-N1-C2-O3 -173°; N1-C2-C4-C5 -11°; C21-C22-S23-H47 173°; C2 on C4 axial; C24 on C4 equatorial; C10 on C9 axial | 0.000 |
| 2 | H25-N1-C2-O3 -9°; N1-C2-C4-C5 173°; C21-C22-S23-H47 -59°; C2 on C4 axial; C24 on C4 equatorial; C10 on C9 axial | 0.004 |
| 3 | H25-N1-C2-O3 9°; N1-C2-C4-C5 -51°; C21-C22-S23-H47 -170° | 0.023 |
| 4 | H25-N1-C2-O3 8°; N1-C2-C4-C5 -50°; C21-C22-S23-H47 -171° | 0.023 |

**NC(=O)[C@]12CCCC[C@H]1CCC2**

| conformer | shape | ΔE (eV) |
| --- | --- | --- |
| 1 | H13-N1-C2-O3 10°; N1-C2-C4-C5 -52°; C2 on C4 axial; C12 on C4 equatorial; C10 on C9 axial | 0.000 |
| 2 | H13-N1-C2-O3 -8°; N1-C2-C4-C5 150°; C2 on C4 axial; C12 on C4 equatorial; C10 on C9 axial | 0.023 |
| 3 | H13-N1-C2-O3 169°; N1-C2-C4-C5 -77° | 0.119 |
| 4 | H13-N1-C2-O3 -167°; N1-C2-C4-C5 169° | 0.149 |
| 5 | H13-N1-C2-O3 7°; N1-C2-C4-C5 -150° | 0.168 |

**NC(=O)[C@]12CCCC[C@@H]1CCC2**

| conformer | shape | ΔE (eV) |
| --- | --- | --- |
| 1 | H13-N1-C2-O3 10°; N1-C2-C4-C5 -52°; C2 on C4 axial; C12 on C4 equatorial; C10 on C9 equatorial | 0.000 |
| 2 | H13-N1-C2-O3 -10°; N1-C2-C4-C5 180°; C2 on C4 axial; C12 on C4 equatorial; C10 on C9 equatorial | 0.115 |
| 3 | H13-N1-C2-O3 6°; N1-C2-C4-C5 65°; C2 on C4 axial; C12 on C4 equatorial; C10 on C9 equatorial | 0.163 |
| 4 | H13-N1-C2-O3 167°; N1-C2-C4-C5 -49° | 0.234 |
| 5 | H13-N1-C2-O3 -4°; N1-C2-C4-C5 -149° | 0.274 |

**NC(=O)[C@@]12CCCC[C@H]1CCCC2**

| conformer | shape | ΔE (eV) |
| --- | --- | --- |
| 1 | H14-N1-C2-O3 1°; N1-C2-C4-C5 61°; C2 on C4 axial; C13 on C4 equatorial; C10 on C9 equatorial; C2 on C4 axial; C5 on C4 equatorial; C8 on C9 equatorial | 0.000 |
| 2 | H14-N1-C2-O3 1°; N1-C2-C4-C5 -122°; C2 on C4 axial; C13 on C4 equatorial; C10 on C9 equatorial; C2 on C4 axial; C5 on C4 equatorial; C8 on C9 equatorial | 0.084 |
| 3 | H14-N1-C2-O3 -171°; N1-C2-C4-C5 55° | 0.257 |

**NC(=O)[C@]12CCCCCS[C@@H]1CC2**

| conformer | shape | ΔE (eV) |
| --- | --- | --- |
| 1 | H14-N1-C2-O3 157°; N1-C2-C4-C5 160° | 0.000 |
| 2 | H14-N1-C2-O3 -3°; N1-C2-C4-C5 118° | 0.057 |
| 3 | H14-N1-C2-O3 154°; N1-C2-C4-C5 157° | 0.092 |